Calculated enthalpies of isomers of C10H12N4OS (gas phase, 298.15 K, ±1.1 kJ/mol)

isomer	ΔH relative to the lowest isomer listed (kJ/mol)
O[C@H](c1nncc2nc[nH]c12)[C@@H]1CCCS1	0
O[C@H](c1nncc2nc[nH]c12)[C@H]1CCCS1	1